Bond dissociation enthalpies of CC(C)(C)c1cccc2cc[nH]c12, calculated (gas phase, 298.15 K, ±0.6 kcal/mol)

bond: radicals formed; bond dissociation enthalpy (kcal/mol)
C-H: CC(C)(C)c1cccc2[c]c[nH]c12 + [H]; 119.9
C-H: CC(C)(C)c1cccc2c[c][nH]c12 + [H]; 119.0
C-H: CC(C)(C)c1cc[c]c2cc[nH]c12 + [H]; 113.3
C-H: CC(C)(C)c1c[c]cc2cc[nH]c12 + [H]; 112.8
C-H: CC(C)(C)c1[c]ccc2cc[nH]c12 + [H]; 111.2
C-H: [CH2]C(C)(C)c1cccc2cc[nH]c12 + [H]; 100.1
C-C: C[C](C)C + [c]1cccc2cc[nH]c12; 98.2
N-H: CC(C)(C)c1cccc2c1[N]C=C2 + [H]; 90.6
C-C: [CH3] + C[C](C)c1cccc2cc[nH]c12; 75.4